## Geometry of COc1cncc(CCO)c1[C@@H](O)c1nn[nH]n1, C10H13N5O3, calculated (isolated molecules, Å, at the energy minimum)

Rotational constants (GHz): 0.476, 0.407, 0.264

31
C10H13N5O3
H -0.053 4.914 0.159
C -1.732 -1.672 -1.255
N 2.854 -0.890 0.842
C -2.541 0.428 -0.900
H 4.689 -0.885 -0.073
C 0.545 -0.026 1.297
H -0.736 -4.159 -0.532
H 1.034 -4.209 -0.362
H -1.838 -2.610 -1.778
O -0.688 4.322 0.562
N -2.644 -0.734 -1.532
H -3.300 1.166 -1.132
C -0.702 -1.462 -0.348
O 0.511 -0.957 2.351
N 3.784 -0.455 0.007
N 3.445 0.599 -0.706
H 0.654 -1.826 1.962
H -0.907 3.139 -1.136
H 0.303 -3.464 -1.803
C -1.542 0.745 0.027
C 0.195 -3.628 -0.730
O 0.238 -2.396 -0.027
H 0.429 0.951 1.761
C 1.881 -0.024 0.602
C -0.599 3.062 -0.089
C -1.538 2.118 0.641
C -0.585 -0.228 0.306
H -2.545 2.532 0.596
H 0.422 2.676 -0.070
H -1.259 2.086 1.695
N 2.224 0.889 -0.337